**Computed deprotonation enthalpies (isolated molecules, 298.15 K, machine-learned potential, ±0.5 kcal/mol)**

**COC(=O)CCCCC=O**

ion formed	atom	deprotonation enthalpy (kcal/mol)
COC(=O)CCC[CH-]C=O	C	358.0
COC(=O)[CH-]CCCC=O	C	363.3

**N#Cc1ccc(NC(=O)O)cc1**

ion formed	atom	deprotonation enthalpy (kcal/mol)
N#Cc1ccc(NC(=O)[O-])cc1	O	326.3
N#Cc1ccc([N-]C(=O)O)cc1	N	332.6